## Computed deprotonation enthalpies (isolated molecules, 298.15 K, ±1.9 kJ/mol)

### OCc1cscc1Cl

ion formed: atom | deprotonation enthalpy (kJ/mol)
[O-]Cc1cscc1Cl: O | 1530

### OCc1cscc1F

[O-]Cc1cscc1F: O | 1531

### Oc1cscc1C1CC1

[O-]c1cscc1C1CC1: O | 1456

### Oc1cscc1Cl

[O-]c1cscc1Cl: O | 1441

### Sc1ccsc1

[S-]c1ccsc1: S | 1420

### Sc1cscc1C1CC1

[S-]c1cscc1C1CC1: S | 1419